Computed bond lengths and angles of CN[C@@H]1CO[C@@H]([C@@H](N)c2cccc3ncncc23)SC1 (isolated molecules, atoms numbered as in the SMILES, hydrogens last)

bond: length (Å)
C1-N2: 1.457
N2-C3: 1.455
C3-C4: 1.522
C4-O5: 1.416
O5-C6: 1.405
C6-C7: 1.539
C7-N8: 1.454
C7-C9: 1.512
C9:C10: 1.372
C10:C11: 1.414
C11:C12: 1.368
C12:C13: 1.413
C13:N14: 1.363
N14:C15: 1.309
C15:N16: 1.358
N16:C17: 1.314
C17:C18: 1.416
C6-S19: 1.821
S19-C20: 1.808
C20-C3: 1.523
C18:C9: 1.427
C18:C13: 1.414
C1-H21: 1.097
C1-H22: 1.087
C1-H23: 1.088
N2-H24: 1.012
C3-H25: 1.100
C4-H26: 1.090
C4-H27: 1.097
C6-H28: 1.096
C7-H29: 1.092
N8-H30: 1.014
N8-H31: 1.012
C10-H32: 1.080
C11-H33: 1.081
C12-H34: 1.080
C15-H35: 1.082
C17-H36: 1.084
C20-H37: 1.088
C20-H38: 1.091

angle: value (degrees)
C1-N2-C3: 113.7
N2-C3-C4: 107.6
N2-C3-C20: 109.8
C4-C3-C20: 109.9
C3-C4-O5: 112.9
C4-O5-C6: 113.1
O5-C6-C7: 106.7
O5-C6-S19: 112.6
C7-C6-S19: 110.1
C6-C7-N8: 113.0
C6-C7-C9: 110.2
N8-C7-C9: 112.2
C7-C9-C10: 121.3
C7-C9-C18: 120.4